## Electron affinities of radicals (calculated, isolated molecules, 298.15 K, from a machine-learned potential, ±0.4 kcal/mol)

radical: anion, electron affinity (kcal/mol)
- [C]#CCC1CC1C: [C-]#CCC1CC1C, 68.2